## Computed reaction enthalpies from bond strengths (gas phase, 298.15 K, bond dissociation enthalpies in kcal/mol, from a machine-learned potential, ±0.6 kcal/mol)

COC(O)(C#N)COC(F)(F)F + N → N#CN + COC(O)COC(F)(F)F
Broken: C-C in COC(O)(C#N)COC(F)(F)F 109.8, N-H in N 107.2
Formed: C-N in N#CN 116.9, C-H in COC(O)COC(F)(F)F 95.9
ΔH = 217.0 - 212.8 = 4.2 kcal/mol